## Computed electron affinities of radicals (gas phase, 298.15 K, ±0.02 eV)

{"radical": "CCCOC[NH]", "anion": "CCCOC[NH-]", "electron_affinity_ev": 1.301}
{"radical": "CCCOCCC[O]", "anion": "CCCOCCC[O-]", "electron_affinity_ev": 1.905}
{"radical": "CCCOCC[O]", "anion": "CCCOCC[O-]", "electron_affinity_ev": 2.003}
{"radical": "[CH2]C(=O)OCOCCC", "anion": "[CH2-]C(=O)OCOCCC", "electron_affinity_ev": 2.018}